Computed effects of one substituent (gas phase, 298.15 K, ±2 kJ/mol)

Bond dissociation enthalpy:

substituent    molecule                   product                            bond dissociation enthalpy (kJ/mol)
2-thienyl      C[Si](C)(C)CC=C=Cc1cccs1   C[Si](C)(C)CC=C=[C]c1cccs1 + [H]   351.0
4-pyridyl      C[Si](C)(C)CC=C=Cc1ccncc1  C[Si](C)(C)CC=C=[C]c1ccncc1 + [H]  357.8
aminomethyl    C[Si](C)(C)CC=C=CCN        C[Si](C)(C)CC=C=[C]CN + [H]        365.4
H              C=C=CC[Si](C)(C)C          [CH]=C=CC[Si](C)(C)C + [H]         369.5
methoxymethyl  COCC=C=CC[Si](C)(C)C       COC[C]=C=CC[Si](C)(C)C + [H]       369.9
hydroxy        C[Si](C)(C)CC=C=CO         C[Si](C)(C)CC=C=[C]O + [H]         401.2

Hydration of the carbonyl group with O:

substituent                molecule                     product                        reaction enthalpy (kJ/mol)
carboxy                    C=CC(C=O)C(=O)O              C=CC(C(=O)O)C(O)O              -47.7
methoxycarbonyl            C=CC(C=O)C(=O)OC             C=CC(C(=O)OC)C(O)O             -46.5
amino                      C=CC(N)C=O                   C=CC(N)C(O)O                   -45.7
aminomethyl                C=CC(C=O)CN                  C=CC(CN)C(O)O                  -41.1
carbamoyl                  C=CC(C=O)C(N)=O              C=CC(C(N)=O)C(O)O              -40.0
chloromethyl               C=CC(C=O)CCl                 C=CC(CCl)C(O)O                 -39.9
mercapto                   C=CC(S)C=O                   C=CC(S)C(O)O                   -39.7
acetoxy                    C=CC(C=O)OC(C)=O             C=CC(OC(C)=O)C(O)O             -38.8
4-(trifluoromethyl)phenyl  C=CC(C=O)c1ccc(C(F)(F)F)cc1  C=CC(c1ccc(C(F)(F)F)cc1)C(O)O  -38.1
4-pyridyl                  C=CC(C=O)c1ccncc1            C=CC(c1ccncc1)C(O)O            -37.2
cyclopropyl                C=CC(C=O)C1CC1               C=CC(C(O)O)C1CC1               -37.0
propynyl                   C=CC(C#CC)C=O                C=CC(C#CC)C(O)O                -36.3
methylthio                 C=CC(C=O)SC                  C=CC(SC)C(O)O                  -35.9
4-aminophenyl              C=CC(C=O)c1ccc(N)cc1         C=CC(c1ccc(N)cc1)C(O)O         -34.5
4-methoxyphenyl            C=CC(C=O)c1ccc(OC)cc1        C=CC(c1ccc(OC)cc1)C(O)O        -34.1
carboxymethyl              C=CC(C=O)CC(=O)O             C=CC(CC(=O)O)C(O)O             -34.1
ethyl                      C=CC(C=O)CC                  C=CC(CC)C(O)O                  -34.0
tert-butyl                 C=CC(C=O)C(C)(C)C            C=CC(C(O)O)C(C)(C)C            -32.7
2-hydroxyethyl             C=CC(C=O)CCO                 C=CC(CCO)C(O)O                 -32.2
silyl                      C=CC([SiH3])C=O              C=CC([SiH3])C(O)O              -29.1

Hydrolysis of the C(=O)-N bond with O:

substituent     molecule                  product                     reaction enthalpy (kJ/mol)
fluoro          CC#CCC(=O)N(C)CF          CC#CCC(=O)O + CNCF          14.8
chloromethyl    CC#CCC(=O)N(C)CCCl        CC#CCC(=O)O + CNCCCl        28.2
formyl          CC#CCC(=O)N(C)CC=O        CC#CCC(=O)O + CNCC=O        28.3
phenoxy         CC#CCC(=O)N(C)COc1ccccc1  CC#CCC(=O)O + CNCOc1ccccc1  28.6
hydroxymethyl   CC#CCC(=O)N(C)CCO         CC#CCC(=O)O + CNCCO         29.7
H               CC#CCC(=O)N(C)C           CC#CCC(=O)O + CNC           29.7
hydroxy         CC#CCC(=O)N(C)CO          CC#CCC(=O)O + CNCO          30.3
cyclobutyl      CC#CCC(=O)N(C)CC1CCC1     CC#CCC(=O)O + CNCC1CCC1     31.9
2-hydroxyethyl  CC#CCC(=O)N(C)CCCO        CC#CCC(=O)O + CNCCCO        37.7